Isomers of C26H16 made of 6 fused benzene rings (±0.3 kcal/mol), calculated:

| SMILES | pairs of crowded hydrogens | thickness (Å) | energy above the best (kcal/mol) |
| --- | --- | --- | --- |
| c1ccc2c(c1)ccc1cc3c(ccc4ccc5ccccc5c43)cc12 | 2 | 1.9 | 6.5 |
| c1ccc2c(c1)ccc1c2ccc2c1ccc1ccc3ccccc3c12 | 3 | 1.8 | 5.6 |
| c1ccc2cc3c(ccc4cc5ccc6ccccc6c5cc43)cc2c1 | 2 | 0.0 | 3.3 |
| c1ccc2c(c1)ccc1cc3c4ccccc4c4ccccc4c3cc12 | 4 | 0.0 | 0.1 |
| c1ccc2cc3cc4c(ccc5ccc6ccccc6c54)cc3cc2c1 | 1 | 1.9 | 14.5 |
| c1ccc2cc3c(cc2c1)c1ccccc1c1cc2ccccc2cc13 | 3 | 0.0 | 4.1 |
| c1ccc2cc3c(ccc4c3ccc3ccc5ccccc5c34)cc2c1 | 2 | 1.9 | 9.1 |
| c1ccc2cc3cc4c(ccc5cc6ccccc6cc54)cc3cc2c1 | 1 | 0.0 | 10.2 |

Isomers of C30H18 made of 7 fused benzene rings (±1.3 kJ/mol):

| SMILES | pairs of crowded hydrogens | thickness (Å) | energy above the best (kJ/mol) |
| --- | --- | --- | --- |
| c1ccc2c(c1)ccc1cc3c(ccc4cc5ccc6ccccc6c5cc43)cc12 | 3 | 0.0 | 7 |
| c1ccc2cc3c(ccc4c3ccc3c5cc6ccccc6cc5ccc34)cc2c1 | 3 | 0.0 | 30 |
| c1ccc2cc3cc4c(cc3cc2c1)c1ccccc1c1cc2ccccc2cc14 | 3 | 0.0 | 40 |
| c1ccc2c(c1)ccc1c2ccc2c1ccc1c3ccc4ccccc4c3ccc12 | 5 | 0.0 | 2 |
| c1ccc2c(c1)ccc1cc3c(ccc4cc5c(ccc6ccccc65)cc43)cc12 | 3 | 0.0 | 6 |
| c1ccc2cc3cc4cc5cc6cc7ccccc7cc6cc5cc4cc3cc2c1 | 0 | 0.0 | 138 |
| c1ccc2c(c1)ccc1cc3c(ccc4c3ccc3c5ccccc5ccc34)cc12 | 4 | 0.0 | 6 |
| c1ccc2cc3cc4c(ccc5c4ccc4c6ccccc6ccc45)cc3cc2c1 | 3 | 0.0 | 40 |
| c1ccc2cc3c(ccc4cc5ccc6cc7ccccc7cc6c5cc43)cc2c1 | 2 | 0.0 | 27 |
| c1ccc2c(c1)ccc1cc3cc4ccc5ccc6ccccc6c5c4cc3cc12 | 2 | 2.2 | 49 |
| c1ccc2cc3c(ccc4c3ccc3c4ccc4ccc5ccccc5c43)cc2c1 | 3 | 1.7 | 40 |
| c1ccc2cc3c(ccc4cc5ccc6ccc7ccccc7c6c5cc43)cc2c1 | 3 | 2.2 | 39 |
| c1ccc2cc3c(ccc4cc5cc6ccc7ccccc7c6cc5cc43)cc2c1 | 2 | 0.0 | 32 |
| c1ccc2cc3c(ccc4cc5c6ccccc6c6ccccc6c5cc43)cc2c1 | 4 | 0.0 | 13 |
| c1ccc2cc3c(ccc4c3ccc3ccc5c6ccccc6ccc5c34)cc2c1 | 3 | 2.0 | 41 |
| c1ccc2cc3c(ccc4c5c6ccccc6ccc5c5ccccc5c34)cc2c1 | 3 | 2.9 | 70 |
| c1ccc2c(c1)ccc1c2ccc2c3ccc4ccccc4c3c3ccccc3c12 | 4 | 2.9 | 44 |
| c1ccc2cc3c(cc2c1)c1cc2ccccc2cc1c1cc2ccccc2cc31 | 3 | 0.0 | 27 |
| c1ccc2cc3c(ccc4c5ccccc5c5cc6ccccc6cc5c34)cc2c1 | 3 | 2.5 | 51 |
| c1ccc2cc3cc4c(cc3cc2c1)c1ccccc1c1c2ccccc2ccc41 | 3 | 2.4 | 59 |

| SMILES | pairs of crowded hydrogens | thickness (Å) | energy above the best (kJ/mol) |
| --- | --- | --- | --- |
| c1ccc2c(c1)ccc1cc3ccc4cc5ccc6ccccc6c5cc4c3cc12 | 3 | 0.0 | 7 |
| c1ccc2cc3c(ccc4ccc5cc6c(ccc7ccccc76)cc5c43)cc2c1 | 2 | 2.1 | 43 |
| c1ccc2cc3cc4cc5c6ccccc6c6ccccc6c5cc4cc3cc2c1 | 3 | 0.0 | 59 |
| c1ccc2c(c1)ccc1c2ccc2c1ccc1c3ccccc3c3ccccc3c21 | 5 | 2.2 | 25 |
| c1ccc2cc3c(ccc4ccc5c(ccc6ccc7ccccc7c65)c43)cc2c1 | 2 | 3.2 | 58 |
| c1ccc2c(c1)ccc1c3cc4c5ccccc5c5ccccc5c4cc3ccc21 | 5 | 0.0 | 5 |
| c1ccc2cc3cc4c(ccc5cc6cc7ccccc7cc6cc54)cc3cc2c1 | 1 | 0.0 | 65 |
| c1ccc2c(c1)c1ccccc1c1cc3c4ccccc4c4ccccc4c3cc21 | 6 | 0.0 | 0 |